# Isomers (computed, gas phase, 298.15 K)

## C6H8OS (±0.4 kcal/mol)

isomer: relative enthalpy (kcal/mol)
- C#C[C@H]1C[C@@H]1[S@@](C)=O: 13.8
- C#C[C@H](C=C)[S@@](C)=O: 9.9
- SC1=C[C@H]([C@H]2CO2)C1: 0.0

## C7H19NOSSi (±0.2 kcal/mol)

- C[S@](=O)[C@H](CN)C[Si](C)(C)C: 1.1
- C[S@](=O)[C@@H](CN)C[Si](C)(C)C: 0.0

## C13H13FO2 (±0.3 kcal/mol)

- C=CO[C@H](/C=C\C(C)=O)c1ccc(F)cc1: 0.3
- C=CO[C@H](/C=C/C(C)=O)c1ccc(F)cc1: 0.0

## C4H5FO2 (±0.17 kcal/mol)

- O=C/C=C(/O)CF: 6.5
- O=C/C=C(\O)CF: 0.0